Computed positions (Å), relaxed molecules. Atoms in the order of the SMILES, hydrogens last

CS/C=[O+]\[O-]:

Positions:
C1 1.047 0.217 0.831
S2 -0.034 -1.186 0.462
C3 -1.268 -0.617 -0.562
O4 -1.242 0.340 -1.394
O5 -0.056 1.013 -1.558
H6 1.672 0.454 -0.017
H7 0.454 1.078 1.116
H8 1.626 -0.132 1.684
H9 -2.201 -1.166 -0.564

O=C[C@@H]1CCC[C@@H](O[N+](=O)[O-])C1:

Positions:
O1 2.307 1.402 -0.710
C2 1.312 2.022 -0.425
C3 -0.102 1.560 -0.684
C4 -0.910 1.623 0.618
C5 -0.504 0.507 1.574
C6 -0.646 -0.860 0.908
C7 0.213 -0.909 -0.340
O8 -0.011 -2.137 -1.079
N9 0.643 -3.258 -0.553
O10 1.357 -3.102 0.407
O11 0.398 -4.263 -1.160
C12 -0.160 0.180 -1.331
H13 1.390 3.011 0.064
H14 -0.517 2.299 -1.377
H15 -1.970 1.525 0.376
H16 -0.781 2.600 1.089
H17 -1.116 0.546 2.476
H18 0.533 0.649 1.891
H19 -1.687 -1.025 0.620
H20 -0.356 -1.653 1.594
H21 1.270 -0.845 -0.091
H22 -1.176 -0.005 -1.686
H23 0.512 0.134 -2.186